Conformers, calculated (isolated molecules, atoms numbered as in the SMILES, hydrogens last, from a machine-learned potential, ±0.004 eV)

**C=C(C(=O)Oc1cnc(N(C)C)cn1)[C@@]1(CO)C[C@@H]2CCC[C@H]2S1**

conformer: shape | ΔE (eV)
1: C1-C2-C3-O4 157°; C2-C3-O5-C6 176°; C3-O5-C6-C7 83°; N8-C9-N10-C11 16°; C1-C2-C15-C16 132° | 0.000
2: C1-C2-C3-O4 -20°; C2-C3-O5-C6 177°; C3-O5-C6-C7 -63°; N8-C9-N10-C11 -166°; C1-C2-C15-C16 -104° | 0.003
3: C1-C2-C3-O4 -162°; C2-C3-O5-C6 180°; C3-O5-C6-C7 77°; N8-C9-N10-C11 18°; C1-C2-C15-C16 2° | 0.036
4: C1-C2-C3-O4 -150°; C2-C3-O5-C6 -179°; C3-O5-C6-C7 78°; N8-C9-N10-C11 166°; C1-C2-C15-C16 104°; hydrogen bond O17-H···O4 1.82 Å | 0.074
5: C1-C2-C3-O4 -21°; C2-C3-O5-C6 175°; C3-O5-C6-C7 65°; N8-C9-N10-C11 -17°; C1-C2-C15-C16 128° | 0.077

**C=C(C(=O)Oc1cnc(N(C)C)cn1)[C@@]1(CO)C[C@H]2CCC[C@@H]2S1**

1: C1-C2-C3-O4 -178°; C2-C3-O5-C6 179°; C3-O5-C6-C7 65°; N8-C9-N10-C11 166°; C1-C2-C15-C16 111° | 0.000
2: C1-C2-C3-O4 148°; C2-C3-O5-C6 177°; C3-O5-C6-C7 68°; N8-C9-N10-C11 -167°; C1-C2-C15-C16 -101° | 0.011
3: C1-C2-C3-O4 174°; C2-C3-O5-C6 176°; C3-O5-C6-C7 96°; N8-C9-N10-C11 -18°; C1-C2-C15-C16 117° | 0.012
4: C1-C2-C3-O4 152°; C2-C3-O5-C6 175°; C3-O5-C6-C7 73°; N8-C9-N10-C11 17°; C1-C2-C15-C16 -102° | 0.013
5: C1-C2-C3-O4 149°; C2-C3-O5-C6 175°; C3-O5-C6-C7 62°; N8-C9-N10-C11 166°; C1-C2-C15-C16 -101° | 0.016

**C=C(C(=O)Oc1cnc(N(C)C)cn1)[C@@]1(CO)C[C@H]2CCC[C@H]2S1**

1: C1-C2-C3-O4 -154°; C2-C3-O5-C6 179°; C3-O5-C6-C7 68°; N8-C9-N10-C11 165°; C1-C2-C15-C16 99° | 0.000
2: C1-C2-C3-O4 -150°; C2-C3-O5-C6 -173°; C3-O5-C6-C7 -97°; N8-C9-N10-C11 165°; C1-C2-C15-C16 103°; hydrogen bond O17-H···O4 1.86 Å | 0.042
3: C1-C2-C3-O4 -179°; C2-C3-O5-C6 176°; C3-O5-C6-C7 85°; N8-C9-N10-C11 -19°; C1-C2-C15-C16 112° | 0.054
4: C1-C2-C3-O4 129°; C2-C3-O5-C6 -38°; C3-O5-C6-C7 140°; N8-C9-N10-C11 -19°; C1-C2-C15-C16 107°; hydrogen bond O17-H···N14 1.93 Å | 0.083
5: C1-C2-C3-O4 152°; C2-C3-O5-C6 172°; C3-O5-C6-C7 103°; N8-C9-N10-C11 168°; C1-C2-C15-C16 -98°; hydrogen bond O17-H···O4 1.85 Å | 0.103

**C=C(/C(Br)=N\OC(=O)NCN)c1ncc(Sc2ncns2)c(Cl)n1**

1: C1-C2-C3-Br4 55°; C3-N5-O6-C7 -153°; N5-O6-C7-O8 -179°; O6-C7-N9-C10 171°; C7-N9-C10-N11 -70° | 0.000
2: C1-C2-C3-Br4 -111°; C3-N5-O6-C7 178°; N5-O6-C7-O8 179°; O6-C7-N9-C10 -177°; C7-N9-C10-N11 68° | 0.096
3: C1-C2-C3-Br4 -45°; C3-N5-O6-C7 174°; N5-O6-C7-O8 21°; O6-C7-N9-C10 -175°; C7-N9-C10-N11 101° | 0.097
4: C1-C2-C3-Br4 -44°; C3-N5-O6-C7 -87°; N5-O6-C7-O8 5°; O6-C7-N9-C10 -167°; C7-N9-C10-N11 61°; hydrogen bond N9-H···N18 2.21 Å | 0.106
5: C1-C2-C3-Br4 -65°; C3-N5-O6-C7 -167°; N5-O6-C7-O8 11°; O6-C7-N9-C10 17°; C7-N9-C10-N11 66° | 0.184

**C=C([C@@]12CC[C@@]13OCN[C@@H]3O2)[C@@](C)(CC)C(C)(C)CP(C)C**

1: C1-C2-C3-C4 -121°; C1-C2-C12-C13 7°; C2-C12-C14-C15 -64°; C2-C12-C16-C17 -80°; C12-C16-C19-P20 171° | 0.000
2: C1-C2-C3-C4 -122°; C1-C2-C12-C13 6°; C2-C12-C14-C15 -64°; C2-C12-C16-C17 162°; C12-C16-C19-P20 171° | 0.040
3: C1-C2-C3-C4 75°; C1-C2-C12-C13 11°; C2-C12-C14-C15 -67°; C2-C12-C16-C17 -75°; C12-C16-C19-P20 172° | 0.066
4: C1-C2-C3-C4 97°; C1-C2-C12-C13 -164°; C2-C12-C14-C15 -177°; C2-C12-C16-C17 -78°; C12-C16-C19-P20 172° | 0.097
5: C1-C2-C3-C4 -118°; C1-C2-C12-C13 -166°; C2-C12-C14-C15 179°; C2-C12-C16-C17 45°; C12-C16-C19-P20 -173° | 0.143

**C=C(C(C)=O)[C@@H](F)Sc1ccccc1C(F)F**

1: C1-C2-C3-C4 1°; C1-C2-C6-F7 -25°; C2-C6-S8-C9 -55°; C6-S8-C9-C10 -75°; C13-C14-C15-F16 78° | 0.000
2: C1-C2-C3-C4 -2°; C1-C2-C6-F7 -23°; C2-C6-S8-C9 155°; C6-S8-C9-C10 73°; C13-C14-C15-F16 105° | 0.032
3: C1-C2-C3-C4 -8°; C1-C2-C6-F7 -19°; C2-C6-S8-C9 -38°; C6-S8-C9-C10 105°; C13-C14-C15-F16 49° | 0.037
4: C1-C2-C3-C4 -5°; C1-C2-C6-F7 -23°; C2-C6-S8-C9 153°; C6-S8-C9-C10 -76°; C13-C14-C15-F16 16° | 0.056